## Calculated electron affinities of radicals (isolated molecules, 298.15 K, from a machine-learned potential, ±0.02 eV)

| radical | anion | electron affinity (eV) |
| --- | --- | --- |
| CC(OO)C([O])=O | CC(OO)C(=O)[O-] | 4.155 |
| [O]S(=O)(=O)OCC(=O)NCc1ccccc1 | O=C(COS(=O)(=O)[O-])NCc1ccccc1 | 5.355 |